## Computed enthalpies of homolysis of O=C(CO)c1cccc(-c2ccccc2)c1 (gas phase, 298.15 K, machine-learned potential, ±0.6 kcal/mol)

| bond | radicals formed | enthalpy of homolysis (kcal/mol) |
| --- | --- | --- |
| C-C | O=[C]c1cccc(-c2ccccc2)c1 + [CH2]O | 83.0 |
| C-O | [CH2]C(=O)c1cccc(-c2ccccc2)c1 + [OH] (hydroxyl radical) | 90.5 |
| C-C | O=[C]CO + [c]1cccc(-c2ccccc2)c1 | 101.0 |
| C-C | O=C(CO)c1c[c]ccc1 + [c]1ccccc1 (phenyl radical) | 118.3 |
| C-H | O=C([CH]O)c1cccc(-c2ccccc2)c1 + [H] (hydrogen atom) | 80.6 |
| O-H | [O]CC(=O)c1cccc(-c2ccccc2)c1 + [H] (hydrogen atom) | 109.1 |
| C-H | O=C(CO)c1[c]ccc(-c2ccccc2)c1 + [H] (hydrogen atom) | 112.4 |
| C-H | O=C(CO)c1c[c]cc(-c2ccccc2)c1 + [H] (hydrogen atom) | 112.9 |
| C-H | O=C(CO)c1cc[c]c(-c2ccccc2)c1 + [H] (hydrogen atom) | 112.7 |
| C-H | O=C(CO)c1cccc(-c2[c]cccc2)c1 + [H] (hydrogen atom) | 112.6 |
| C-H | O=C(CO)c1cccc(-c2c[c]ccc2)c1 + [H] (hydrogen atom) | 112.8 |
| C-H | O=C(CO)c1cccc(-c2cc[c]cc2)c1 + [H] (hydrogen atom) | 113.1 |
| C-H | O=C(CO)c1[c]c(-c2ccccc2)ccc1 + [H] (hydrogen atom) | 111.9 |